# Bond dissociation enthalpies (computed, isolated molecules, 298.15 K, from a machine-learned potential, ±2 kJ/mol)

## N#CC1CCC(N)C(C2CC2)C1

bond,radicals formed,bond dissociation enthalpy (kJ/mol)
C-C,[C]#N + NC1CC[CH]CC1C1CC1,509.3
C-N,N#CC1CC[CH]C(C2CC2)C1 + [NH2],364.0
C-C,N#CC1C[CH]C(N)CC1 + [CH]1CC1,416.9
C-H,N#C[C]1CCC(N)C(C2CC2)C1 + [H],378.9
C-H,N#CC1[CH]CC(N)C(C2CC2)C1 + [H],420.7
C-H,N#CC1C[CH]C(N)C(C2CC2)C1 + [H],418.3
C-H,N#CC1CC[C](N)C(C2CC2)C1 + [H],380.7
N-H,N#CC1CCC([NH])C(C2CC2)C1 + [H],422.4
C-H,N#CC1CCC(N)[C](C2CC2)C1 + [H],409.7
C-H,N#CC1CCC(N)C([C]2CC2)C1 + [H],444.4
C-H,N#CC1CCC(N)C(C2[CH]C2)C1 + [H],455.7
C-H,N#CC1[CH]C(C2CC2)C(N)CC1 + [H],420.0

## CC(C)CC(O)CC(C)(C)C

bond,radicals formed,bond dissociation enthalpy (kJ/mol)
C-C,[CH3] + C[CH]CC(O)CC(C)(C)C,364.9
C-C,C[CH]C + [CH2]C(O)CC(C)(C)C,367.8
C-C,[CH2]C(C)C + CC(C)(C)C[CH]O,354.6
C-O,CC(C)C[CH]CC(C)(C)C + [OH],391.6
C-C,CC(C)C[CH]O + [CH2]C(C)(C)C,354.8
C-C,[CH2]C(O)CC(C)C + C[C](C)C,356.5
C-C,C[C](C)CC(O)CC(C)C + [CH3],354.6
C-H,[CH2]C(C)CC(O)CC(C)(C)C + [H],425.5
C-H,C[C](C)CC(O)CC(C)(C)C + [H],401.2
C-H,CC(C)[CH]C(O)CC(C)(C)C + [H],418.0
C-H,CC(C)C[C](O)CC(C)(C)C + [H],384.7
O-H,CC(C)CC([O])CC(C)(C)C + [H],437.1
C-H,CC(C)CC(O)[CH]C(C)(C)C + [H],411.5
C-H,[CH2]C(C)(C)CC(O)CC(C)C + [H],426.9

## O=CC=CC(O)C1CC1

bond,radicals formed,bond dissociation enthalpy (kJ/mol)
C-C,[CH]=O + [CH]=CC(O)C1CC1,411.5
C-C,[CH]=CC=O + O[CH]C1CC1,411.4
C-O,O=CC=C[CH]C1CC1 + [OH],319.2
C-C,O=CC=C[CH]O + [CH]1CC1,288.9
C-H,O=[C]C=CC(O)C1CC1 + [H],377.8
C-H,O=C[C]=CC(O)C1CC1 + [H],462.1
C-H,O=CC=[C]C(O)C1CC1 + [H],458.1
C-H,O=CC=C[C](O)C1CC1 + [H],314.2
O-H,[O]C(C=CC=O)C1CC1 + [H],451.8
C-H,O=CC=CC(O)[C]1CC1 + [H],452.3
C-H,O=CC=CC(O)C1[CH]C1 + [H],455.9